# Conformers, calculated (gas phase, atoms numbered as in the SMILES, hydrogens last, from a machine-learned potential, ±0.4 kJ/mol)

## C(C#C[C@@H]1CC[C@@H]2CCCC[C@H]21)#Cc1ncc[nH]1

conformer: shape | energy above the lowest (kJ/mol)
- 1: C6 on C7 equatorial; C4 on C12 equatorial | 0.00
- 2: differs in other angles | 25.23

## C(C#C[C@@H]1CC[C@H]2CCCC[C@@H]21)#Cc1ncc[nH]1

- 1: C6 on C7 equatorial; C4 on C12 equatorial | 0.00
- 2: differs in other angles | 25.12

## C(C#C[C@@H]1CC[C@H]2CCCC[C@H]21)#Cc1ncc[nH]1

- 1: C6 on C7 equatorial; C4 on C12 axial | 0.00
- 2: differs in other angles | 11.55
- 3: differs in other angles | 15.81
- 4: differs in other angles | 24.31

## C=CC/C=C\N(C)CCC=C

- 1: C1-C2-C3-C4 -9°; C2-C3-C4-C5 87°; C4-C5-N6-C7 9°; C5-N6-C8-C9 -75°; N6-C8-C9-C10 179° | 0.00
- 2: C1-C2-C3-C4 -8°; C2-C3-C4-C5 79°; C4-C5-N6-C7 17°; C5-N6-C8-C9 134°; N6-C8-C9-C10 -64° | 0.67
- 3: C1-C2-C3-C4 -7°; C2-C3-C4-C5 90°; C4-C5-N6-C7 -3°; C5-N6-C8-C9 74°; N6-C8-C9-C10 67° | 1.88
- 4: C1-C2-C3-C4 -6°; C2-C3-C4-C5 106°; C4-C5-N6-C7 165°; C5-N6-C8-C9 -67°; N6-C8-C9-C10 178° | 1.94
- 5: C1-C2-C3-C4 -121°; C2-C3-C4-C5 -105°; C4-C5-N6-C7 -168°; C5-N6-C8-C9 62°; N6-C8-C9-C10 -176° | 2.46